Calculated positions (Å) and forces (kcal/mol/Å, ±0.2), distorted molecules. Atoms in the order of the SMILES, hydrogens last

# CP(C)[C@H]1C=N1

Energy above the relaxed shape: 36.9 kcal/mol

atom x y z Fx Fy Fz
C1 -1.177 -1.194 0.498 61.8 -149.8 -38.1
P2 -0.468 -0.421 -0.910 -3.5 29.4 -9.4
C3 -1.014 1.205 -0.260 7.9 18.4 -16.7
C4 1.302 -0.362 -0.461 -1.6 -3.6 2.9
C5 2.041 0.853 -0.187 -0.7 0.7 1.9
N6 1.770 0.279 0.894 0.5 0.5 -1.8
H7 -2.150 -1.542 0.433 -48.5 4.6 2.7
H8 -0.682 -2.508 0.313 -26.0 73.1 8.1
H9 -0.732 -1.125 1.425 11.3 24.7 49.8
H10 -2.100 1.251 -0.321 0.2 -1.1 -0.4
H11 -0.611 2.008 -0.878 -1.8 5.3 1.7
H12 -0.706 1.359 0.773 0.9 -1.5 -0.5
H13 1.868 -1.243 -0.745 -0.1 -0.2 0.1
H14 2.544 1.744 -0.531 -0.3 -0.5 -0.2

# Fc1cc(CCl)n[nH]1

Energy above the relaxed shape: 112.6 kcal/mol

atom x y z Fx Fy Fz
F1 2.414 -0.760 -1.561 86.8 -30.6 -66.6
C2 1.283 -0.457 -1.151 15.3 19.4 182.1
C3 1.150 -0.166 0.438 -336.4 -63.4 -437.0
C4 -0.279 0.056 0.248 46.8 0.7 -55.3
C5 -1.202 0.575 1.169 -2.2 72.2 134.7
Cl6 -1.212 -0.617 2.718 -6.0 26.2 -32.8
N7 -0.774 -0.058 -1.028 -64.7 1.5 61.8
N8 0.167 -0.483 -1.828 80.6 71.7 253.3
H9 1.726 -0.038 1.060 243.5 48.5 255.7
H10 -0.927 1.638 1.708 6.4 -62.0 -27.7
H11 -2.195 0.863 0.958 -27.1 -23.3 -23.1
H12 0.030 -0.702 -2.645 -43.1 -61.1 -244.9